Calculated deprotonation enthalpies (isolated molecules, 298.15 K, ±0.5 kcal/mol)

NCC(O)C(O)CCF:

ion formed: atom, deprotonation enthalpy (kcal/mol)
NCC(O)C([O-])CCF: O, 353.1
NCC([O-])C(O)CCF: O, 354.0

C=CC(N)C(=O)OCO:

C=C[C-](N)C(=O)OCO: C, 346.5
C=CC([NH-])C(=O)OCO: N, 380.5

COCCCCCCN:

COCCCCCC[NH-]: N, 395.8